## Computed reaction enthalpies from bond strengths (isolated molecules, 298.15 K, bond dissociation enthalpies in kJ/mol, ±2 kJ/mol)

C#Cc1cnc(C=C)nc1 + hydrogen sulfide (S) → C=CS + C#Cc1cncnc1
Broken: C-C in C#Cc1cnc(C=C)nc1 485, S-H in hydrogen sulfide (S) 380
Formed: C-S in C=CS 361, C-H in C#Cc1cncnc1 458
ΔH = 865 - 819 = 46 kJ/mol